**Bonds broken and formed, computed (gas phase, 298.15 K, bond dissociation enthalpies in kJ/mol, from a machine-learned potential, ±2 kJ/mol)**

CCCNC(=O)NCC(N)=O + methane, C -> propane, CCC + CNC(=O)NCC(N)=O: ΔH 19.8 kJ/mol
  broken: C-C in CCCNC(=O)NCC(N)=O 347.3, C-H in methane, C 438.0
  formed: C-C in propane, CCC 372.4, C-H in CNC(=O)NCC(N)=O 393.1